# Bond dissociation enthalpies (computed, gas phase, 298.15 K, from a machine-learned potential, ±0.5 kcal/mol)

## NC1CC=CC(=O)C1

| bond | radicals formed | bond dissociation enthalpy (kcal/mol) |
| --- | --- | --- |
| C-N | amino radical ([NH2]) + O=C1C=CC[CH]C1 | 86.0 |
| N-H | [NH]C1CC=CC(=O)C1 + hydrogen atom ([H]) | 100.8 |
| C-H | N[C]1CC=CC(=O)C1 + hydrogen atom ([H]) | 90.8 |
| C-H | NC1[CH]C=CC(=O)C1 + hydrogen atom ([H]) | 83.8 |
| C-H | NC1C[C]=CC(=O)C1 + hydrogen atom ([H]) | 108.6 |
| C-H | NC1CC=[C]C(=O)C1 + hydrogen atom ([H]) | 113.2 |
| C-H | NC1[CH]C(=O)C=CC1 + hydrogen atom ([H]) | 93.7 |

## NCC1CC=CC(=O)C1

| bond | radicals formed | bond dissociation enthalpy (kcal/mol) |
| --- | --- | --- |
| C-N | amino radical ([NH2]) + [CH2]C1CC=CC(=O)C1 | 86.1 |
| C-C | [CH2]N + O=C1C=CC[CH]C1 | 81.4 |
| N-H | [NH]CC1CC=CC(=O)C1 + hydrogen atom ([H]) | 99.4 |
| C-H | N[CH]C1CC=CC(=O)C1 + hydrogen atom ([H]) | 92.2 |
| C-H | NC[C]1CC=CC(=O)C1 + hydrogen atom ([H]) | 97.0 |
| C-H | NCC1[CH]C=CC(=O)C1 + hydrogen atom ([H]) | 82.9 |
| C-H | NCC1C[C]=CC(=O)C1 + hydrogen atom ([H]) | 108.2 |
| C-H | NCC1CC=[C]C(=O)C1 + hydrogen atom ([H]) | 113.0 |
| C-H | NCC1[CH]C(=O)C=CC1 + hydrogen atom ([H]) | 93.1 |

## Nc1ccc(C2CC=CC(=O)C2)cc1

| bond | radicals formed | bond dissociation enthalpy (kcal/mol) |
| --- | --- | --- |
| C-N | amino radical ([NH2]) + O=C1C=CCC(c2cc[c]cc2)C1 | 104.3 |
| C-C | Nc1cc[c]cc1 + O=C1C=CC[CH]C1 | 102.1 |
| N-H | [NH]c1ccc(C2CC=CC(=O)C2)cc1 + hydrogen atom ([H]) | 90.7 |
| C-H | Nc1[c]cc(C2CC=CC(=O)C2)cc1 + hydrogen atom ([H]) | 113.1 |
| C-H | Nc1c[c]c(C2CC=CC(=O)C2)cc1 + hydrogen atom ([H]) | 111.7 |
| C-H | Nc1ccc([C]2CC=CC(=O)C2)cc1 + hydrogen atom ([H]) | 87.2 |
| C-H | Nc1ccc(C2[CH]C=CC(=O)C2)cc1 + hydrogen atom ([H]) | 83.5 |
| C-H | Nc1ccc(C2C[C]=CC(=O)C2)cc1 + hydrogen atom ([H]) | 108.1 |
| C-H | Nc1ccc(C2CC=[C]C(=O)C2)cc1 + hydrogen atom ([H]) | 112.9 |
| C-H | Nc1ccc(C2[CH]C(=O)C=CC2)cc1 + hydrogen atom ([H]) | 92.8 |

## O=C1C=CCC(B(O)O)C1

| bond | radicals formed | bond dissociation enthalpy (kcal/mol) |
| --- | --- | --- |
| C-B | O=C1C=CC[CH]C1 + O[B]O | 100.2 |
| B-O | O=C1C=CCC([B]O)C1 + hydroxyl radical ([OH]) | 149.5 |
| C-H | O=C1[C]=CCC(B(O)O)C1 + hydrogen atom ([H]) | 112.7 |
| C-H | O=C1C=[C]CC(B(O)O)C1 + hydrogen atom ([H]) | 108.2 |
| C-H | O=C1C=C[CH]C(B(O)O)C1 + hydrogen atom ([H]) | 81.4 |
| C-H | O=C1C=CC[C](B(O)O)C1 + hydrogen atom ([H]) | 90.7 |
| O-H | [O]B(O)C1CC=CC(=O)C1 + hydrogen atom ([H]) | 114.2 |
| C-H | O=C1[CH]C(B(O)O)CC=C1 + hydrogen atom ([H]) | 91.4 |

## O=C1C=CCC(C(=O)O)C1

| bond | radicals formed | bond dissociation enthalpy (kcal/mol) |
| --- | --- | --- |
| C-C | O=C1C=CC[CH]C1 + O=[C]O | 90.4 |
| C-O | O=[C]C1CC=CC(=O)C1 + hydroxyl radical ([OH]) | 109.6 |
| C-H | O=C1[C]=CCC(C(=O)O)C1 + hydrogen atom ([H]) | 113.3 |
| C-H | O=C1C=[C]CC(C(=O)O)C1 + hydrogen atom ([H]) | 108.8 |
| C-H | O=C1C=C[CH]C(C(=O)O)C1 + hydrogen atom ([H]) | 83.9 |
| C-H | O=C1C=CC[C](C(=O)O)C1 + hydrogen atom ([H]) | 90.4 |
| O-H | [O]C(=O)C1CC=CC(=O)C1 + hydrogen atom ([H]) | 110.3 |
| C-H | O=C1[CH]C(C(=O)O)CC=C1 + hydrogen atom ([H]) | 93.8 |

## O=C1C=CCC(C(F)F)C1

| bond | radicals formed | bond dissociation enthalpy (kcal/mol) |
| --- | --- | --- |
| C-C | O=C1C=CC[CH]C1 + F[CH]F | 93.8 |
| C-F | O=C1C=CCC([CH]F)C1 + fluorine atom ([F]) | 121.3 |
| C-H | O=C1[C]=CCC(C(F)F)C1 + hydrogen atom ([H]) | 113.4 |
| C-H | O=C1C=[C]CC(C(F)F)C1 + hydrogen atom ([H]) | 108.8 |
| C-H | O=C1C=C[CH]C(C(F)F)C1 + hydrogen atom ([H]) | 83.9 |
| C-H | O=C1C=CC[C](C(F)F)C1 + hydrogen atom ([H]) | 98.3 |
| C-H | O=C1C=CCC([C](F)F)C1 + hydrogen atom ([H]) | 101.7 |
| C-H | O=C1[CH]C(C(F)F)CC=C1 + hydrogen atom ([H]) | 93.9 |

## O=C1C=CCC(C2CCC2)C1

| bond | radicals formed | bond dissociation enthalpy (kcal/mol) |
| --- | --- | --- |
| C-C | O=C1C=CC[CH]C1 + [CH]1CCC1 | 90.0 |
| C-H | O=C1[C]=CCC(C2CCC2)C1 + hydrogen atom ([H]) | 112.9 |
| C-H | O=C1C=[C]CC(C2CCC2)C1 + hydrogen atom ([H]) | 108.1 |
| C-H | O=C1C=C[CH]C(C2CCC2)C1 + hydrogen atom ([H]) | 83.2 |
| C-H | O=C1C=CC[C](C2CCC2)C1 + hydrogen atom ([H]) | 97.0 |
| C-H | O=C1C=CCC([C]2CCC2)C1 + hydrogen atom ([H]) | 98.8 |
| C-H | O=C1C=CCC(C2[CH]CC2)C1 + hydrogen atom ([H]) | 100.4 |
| C-H | O=C1C=CCC(C2C[CH]C2)C1 + hydrogen atom ([H]) | 100.2 |
| C-H | O=C1[CH]C(C2CCC2)CC=C1 + hydrogen atom ([H]) | 93.4 |

## O=C1C=CCC(CCl)C1

| bond | radicals formed | bond dissociation enthalpy (kcal/mol) |
| --- | --- | --- |
| C-C | O=C1C=CC[CH]C1 + [CH2]Cl | 87.5 |
| C-Cl | [CH2]C1CC=CC(=O)C1 + chlorine atom ([Cl]) | 85.1 |
| C-H | O=C1[C]=CCC(CCl)C1 + hydrogen atom ([H]) | 113.2 |
| C-H | O=C1C=[C]CC(CCl)C1 + hydrogen atom ([H]) | 108.6 |
| C-H | O=C1C=C[CH]C(CCl)C1 + hydrogen atom ([H]) | 83.6 |
| C-H | O=C1C=CC[C](CCl)C1 + hydrogen atom ([H]) | 95.2 |
| C-H | O=C1C=CCC([CH]Cl)C1 + hydrogen atom ([H]) | 97.9 |
| C-H | O=C1[CH]C(CCl)CC=C1 + hydrogen atom ([H]) | 93.8 |